Computed heats of reaction (gas phase, 298.15 K, from a machine-learned potential, ±0.8 kcal/mol)

reaction: type; reaction enthalpy (kcal/mol)
- C#CCCCCS + C ⇌ C#CCCCC + CS: exchange of groups with methane; 3.7
- [C-]#[N+]Cc1ccc([N+](=O)[O-])cc1 + ClCl ⇌ [C-]#[N+]Cc1ccc([N+](=O)[O-])c(Cl)c1 + Cl: chlorination of the aromatic ring; -20.7
- Cc1ccc(CCN=O)cc1 + O[N+](=O)[O-] ⇌ Cc1ccc(CCN=O)cc1[N+](=O)[O-] + O: nitration of the aromatic ring with nitric acid; -28.6
- CC(C)(C)c1cccc(NC(=O)CS)c1 + ClCl ⇌ CC(C)(C)c1cccc(NC(=O)C(S)Cl)c1 + Cl: chlorination of a saturated carbon; -24.8
- O=C1CCC(F)CC1O + CO ⇌ COC1(O)CCC(F)CC1O: addition of methanol to the carbonyl group; -12.3
- Fc1nccs1 + ClCl ⇌ Fc1ncc(Cl)s1 + Cl: chlorination of the aromatic ring; -23.9
- [N-]=[N+]=CCC=CCCc1ccccc1 + O ⇌ [N-]=[N+]=CCC(O)CCCc1ccccc1: addition of water to the C=C bond; -9.3
- COC(=O)CN=C(COC(F)(F)F)OC + C ⇌ CCN=C(COC(F)(F)F)OC + COC=O: exchange of groups with methane; 8.5